Computed geometry (gas phase, Å, at the energy minimum):

**Cc1nnc(C(C)(C)[C@@](S)(Br)S(=O)(=O)N[C@@]23CCCC[C@@H]2S3)s1, C13H20BrN3O2S4**

Rotational constants (GHz): 0.267, 0.139, 0.116

43
C13H20BrN3O2S4
C -1.299 -4.968 -1.887
C -1.623 -3.595 -1.410
N -1.640 -2.556 -2.194
N -1.957 -1.406 -1.530
C -2.162 -1.584 -0.257
C -2.481 -0.446 0.693
C -3.017 -1.011 2.014
C -3.588 0.409 0.063
C -1.176 0.424 0.887
S -0.710 1.411 -0.557
Br -1.445 1.735 2.313
S 0.294 -0.588 1.383
O 0.669 -1.309 0.212
O -0.051 -1.270 2.588
N 1.492 0.420 1.797
C 2.339 1.257 0.963
C 3.000 0.554 -0.199
C 3.740 1.528 -1.105
C 2.793 2.630 -1.564
C 2.311 3.496 -0.400
C 2.004 2.700 0.858
S 3.389 2.317 2.005
S -2.006 -3.231 0.230
H -2.095 -5.668 -1.642
H -1.171 -4.934 -2.965
H -0.378 -5.325 -1.430
H -3.879 -1.638 1.788
H -2.277 -1.596 2.552
H -3.352 -0.203 2.658
H -3.777 1.288 0.678
H -4.497 -0.189 0.021
H -3.334 0.722 -0.944
H -0.893 0.401 -1.434
H 1.399 0.744 2.750
H 3.658 -0.223 0.190
H 2.218 0.057 -0.774
H 4.122 0.980 -1.967
H 4.598 1.956 -0.583
H 3.270 3.266 -2.310
H 1.932 2.163 -2.046
H 1.404 4.030 -0.688
H 3.060 4.251 -0.160
H 1.115 2.998 1.399

**Cc1nnc(C(C)(C)[C@@](S)(Br)S(=O)(=O)N[C@@]23CCCC[C@H]2S3)s1, C13H20BrN3O2S4**

Rotational constants (GHz): 0.297, 0.131, 0.112

43
C13H20BrN3O2S4
C -5.724 -0.816 0.326
C -4.470 -0.242 0.890
N -4.246 1.038 0.966
N -3.031 1.323 1.520
C -2.345 0.264 1.839
C -0.958 0.329 2.452
C -1.012 1.303 3.636
C -0.574 -1.055 2.990
C 0.069 0.860 1.375
S -0.151 2.592 0.894
Br 1.889 0.765 2.085
S 0.067 -0.151 -0.172
O 0.488 -1.475 0.150
O -1.210 0.085 -0.763
N 1.130 0.507 -1.212
C 2.584 0.472 -1.163
C 3.141 -0.923 -0.994
C 2.654 -1.640 -2.291
C 2.827 -0.875 -3.636
C 2.505 0.654 -3.635
C 3.229 1.038 -2.375
S 3.228 2.173 -0.949
S -3.182 -1.207 1.504
H -6.249 -1.415 1.068
H -5.509 -1.448 -0.533
H -6.363 0.005 0.014
H -0.023 1.412 4.076
H -1.685 0.890 4.387
H -1.383 2.278 3.338
H -1.331 -1.361 3.712
H 0.381 -1.005 3.506
H -0.501 -1.804 2.207
H -1.497 2.508 0.834
H 0.773 1.406 -1.517
H 4.227 -0.854 -0.955
H 2.789 -1.454 -0.115
H 3.182 -2.590 -2.381
H 1.603 -1.882 -2.152
H 3.866 -0.975 -3.960
H 2.218 -1.375 -4.389
H 2.908 1.119 -4.533
H 1.435 0.841 -3.594
H 4.251 0.685 -2.454